# Calculated bonds broken and formed (gas phase, 298.15 K, bond dissociation enthalpies in kJ/mol, ±2 kJ/mol)

COCOC(=O)NCc1ccccc1 + [H][H] → COCOC=O + NCc1ccccc1
Broken: C-N in COCOC(=O)NCc1ccccc1 426.4, H-H in [H][H] 435.4
Formed: C-H in COCOC=O 407.4, N-H in NCc1ccccc1 418.4
ΔH = 861.8 - 825.8 = 36.0 kJ/mol